Enthalpies of isomers (calculated, gas phase, 298.15 K)

**C12H13NSi (±3 kJ/mol)**

{"isomer": "N#Cc1ccc(C2=CCC[C@@H]2[SiH3])cc1", "delta_h_relative_to_the_lowest_isomer_listed_kj_per_mol": 77}
{"isomer": "c1ccc(C[SiH2]c2ccncc2)cc1", "delta_h_relative_to_the_lowest_isomer_listed_kj_per_mol": 8}
{"isomer": "Nc1ccc(-c2ccc([SiH3])cc2)cc1", "delta_h_relative_to_the_lowest_isomer_listed_kj_per_mol": 0}
{"isomer": "c1ccc([SiH2]Cc2ccncc2)cc1", "delta_h_relative_to_the_lowest_isomer_listed_kj_per_mol": 3}
{"isomer": "N#Cc1ccc(/C=C(/[SiH3])C2CC2)cc1", "delta_h_relative_to_the_lowest_isomer_listed_kj_per_mol": 179}

**C10H10N2O (±1 kJ/mol)**

{"isomer": "C/N=C(/CO)c1ccc(C#N)cc1", "delta_h_relative_to_the_lowest_isomer_listed_kj_per_mol": 0}
{"isomer": "C/N=C(\\CO)c1ccc(C#N)cc1", "delta_h_relative_to_the_lowest_isomer_listed_kj_per_mol": 17}

**C14H20N4S (±1.2 kJ/mol)**

{"isomer": "C[C@@]12CS[C@@H](N)[C@@H]1CC[C@@H](/C=C/c1cncnn1)C2", "delta_h_relative_to_the_lowest_isomer_listed_kj_per_mol": 4}
{"isomer": "C[C@@]12CS[C@H](N)[C@@H]1CC[C@@H](/C=C/c1cncnn1)C2", "delta_h_relative_to_the_lowest_isomer_listed_kj_per_mol": 0}
{"isomer": "C[C@@]12CS[C@@H](N)[C@@H]1CC[C@@H](/C=C\\c1cncnn1)C2", "delta_h_relative_to_the_lowest_isomer_listed_kj_per_mol": 7}
{"isomer": "C[C@@]12CS[C@@H](N)[C@@H]1CC[C@H](/C=C\\c1cncnn1)C2", "delta_h_relative_to_the_lowest_isomer_listed_kj_per_mol": 6}